**Deprotonation enthalpy by substituent, calculated (gas phase, 298.15 K, ±2 kJ/mol)**

substituent: molecule; product; deprotonation enthalpy (kJ/mol)
acetoxy: CC(=O)NCC(=O)OCOC(C)=O; CC(=O)N[CH-]C(=O)OCOC(C)=O; 1465
formyl: CC(=O)NCC(=O)OCC=O; CC(=O)N[CH-]C(=O)OCC=O; 1466
chloro: CC(=O)NCC(=O)OCCl; CC(=O)N[CH-]C(=O)OCCl; 1460
fluoro: CC(=O)NCC(=O)OCF; CC(=O)N[CH-]C(=O)OCF; 1469
nitro: CC(=O)NCC(=O)OC[N+](=O)[O-]; CC(=O)N[CH-]C(=O)OC[N+](=O)[O-]; 1445
hydroxymethyl: CC(=O)NCC(=O)OCCO; CC(=O)N[CH-]C(=O)OCCO; 1462
methylthio: CSCOC(=O)CNC(C)=O; CSCOC(=O)[CH-]NC(C)=O; 1477
hydroxy: CC(=O)NCC(=O)OCO; CC(=O)N[CH-]C(=O)OCO; 1470
isopropyl: CC(=O)NCC(=O)OCC(C)C; CC(=O)N[CH-]C(=O)OCC(C)C; 1501
aminomethyl: CC(=O)NCC(=O)OCCN; CC(=O)N[CH-]C(=O)OCCN; 1496
dimethylamino: CC(=O)NCC(=O)OCN(C)C; CC(=O)N[CH-]C(=O)OCN(C)C; 1504
tert-butyl: CC(=O)NCC(=O)OCC(C)(C)C; CC(=O)N[CH-]C(=O)OCC(C)(C)C; 1500